Conformers of CP(C)c1nnc(C(=O)O[C@@H]2C[C@H]2Br)c2ccccc12 (calculated, isolated molecules, atoms numbered as in the SMILES, hydrogens last, from a machine-learned potential, ±0.4 kJ/mol):

conformer  shape                                                                          relative energy (kJ/mol)
1          C1-P2-C4-N5 2°; N6-C7-C8-O9 -145°; C7-C8-O10-C11 -175°; C8-O10-C11-C12 157°    0.0
2          C1-P2-C4-N5 -2°; N6-C7-C8-O9 144°; C7-C8-O10-C11 174°; C8-O10-C11-C12 -91°     0.5
3          C1-P2-C4-N5 -105°; N6-C7-C8-O9 147°; C7-C8-O10-C11 179°; C8-O10-C11-C12 164°   1.3
4          C1-P2-C4-N5 106°; N6-C7-C8-O9 -146°; C7-C8-O10-C11 -179°; C8-O10-C11-C12 -93°  2.6
5          C1-P2-C4-N5 -31°; N6-C7-C8-O9 147°; C7-C8-O10-C11 180°; C8-O10-C11-C12 163°    4.1